**Conformers (calculated, gas phase, atoms numbered as in the SMILES, hydrogens last, machine-learned potential, ±0.004 eV)**

**O[C@H]1CO[C@H]2[C@H](NCn3cnnn3)CC[C@]12O**

conformer,shape,ΔE (eV)
1,H18-O1-C2-C3 -87°; C5-C6-N7-C8 57°; C6-N7-C8-N9 -72°; N7-C8-N9-C10 121°; C15-C16-O17-H32 146°; hydrogen bond O1-H···O17 2.11 Å; hydrogen bond O17-H···O4 2.17 Å,0.000
2,H18-O1-C2-C3 162°; C5-C6-N7-C8 65°; C6-N7-C8-N9 59°; N7-C8-N9-C10 -94°; C15-C16-O17-H32 -112°; hydrogen bond O17-H···O1 2.10 Å,0.021
3,H18-O1-C2-C3 -76°; C5-C6-N7-C8 65°; C6-N7-C8-N9 59°; N7-C8-N9-C10 -96°; C15-C16-O17-H32 28°; hydrogen bond O1-H···O17 2.15 Å,0.046
4,H18-O1-C2-C3 -86°; C5-C6-N7-C8 75°; C6-N7-C8-N9 68°; N7-C8-N9-C10 89°; C15-C16-O17-H32 143°; hydrogen bond O1-H···O17 2.10 Å; hydrogen bond O17-H···O4 2.23 Å,0.074
5,H18-O1-C2-C3 -87°; C5-C6-N7-C8 80°; C6-N7-C8-N9 -80°; N7-C8-N9-C10 -38°; C15-C16-O17-H32 147°; hydrogen bond O1-H···O17 2.11 Å; hydrogen bond O17-H···O4 2.20 Å,0.103

**O[C@H]1CO[C@H]2[C@@H](NCn3cnnn3)CC[C@@]12O**

conformer,shape,ΔE (eV)
1,H18-O1-C2-C3 -68°; C5-C6-N7-C8 -178°; C6-N7-C8-N9 -90°; N7-C8-N9-C10 -47°; C15-C16-O17-H32 -172°; hydrogen bond O1-H···N7 1.92 Å,0.000
2,H18-O1-C2-C3 174°; C5-C6-N7-C8 -62°; C6-N7-C8-N9 -71°; N7-C8-N9-C10 -65°; C15-C16-O17-H32 -64°,0.060
3,H18-O1-C2-C3 173°; C5-C6-N7-C8 -70°; C6-N7-C8-N9 -75°; N7-C8-N9-C10 -63°; C15-C16-O17-H32 -45°,0.086
4,H18-O1-C2-C3 -52°; C5-C6-N7-C8 -157°; C6-N7-C8-N9 -75°; N7-C8-N9-C10 -70°; C15-C16-O17-H32 -55°; hydrogen bond O1-H···N7 1.95 Å; hydrogen bond N7-H···O4 2.05 Å,0.088
5,H18-O1-C2-C3 79°; C5-C6-N7-C8 -81°; C6-N7-C8-N9 -58°; N7-C8-N9-C10 109°; C15-C16-O17-H32 60°,0.095

**O[C@H]1COC[C@H]1[C@H](/C=C/n1ncc2nccnc21)c1cccnc1**

conformer,shape,ΔE (eV)
1,H25-O1-C2-C3 -36°; C5-C6-C7-C8 -58°; C6-C7-C8-C9 118°; C8-C9-N10-N11 0°; C6-C7-C19-C20 69°,0.000
2,H25-O1-C2-C3 -36°; C5-C6-C7-C8 -60°; C6-C7-C8-C9 -14°; C8-C9-N10-N11 -1°; C6-C7-C19-C20 -102°,0.002
3,H25-O1-C2-C3 -36°; C5-C6-C7-C8 -57°; C6-C7-C8-C9 120°; C8-C9-N10-N11 -178°; C6-C7-C19-C20 72°,0.014
4,H25-O1-C2-C3 57°; C5-C6-C7-C8 -58°; C6-C7-C8-C9 119°; C8-C9-N10-N11 -178°; C6-C7-C19-C20 -109°,0.026
5,H25-O1-C2-C3 62°; C5-C6-C7-C8 -57°; C6-C7-C8-C9 -132°; C8-C9-N10-N11 -1°; C6-C7-C19-C20 60°,0.031

**O[C@H]1COCCN[C@H]1OC[C@H]1CC[C@H]2CCNCC[C@@H]2C1**

conformer,shape,ΔE (eV)
1,H22-O1-C2-C3 -114°; N7-C8-O9-C10 57°; C8-O9-C10-C11 -157°; O9-C10-C11-C12 62°; C10 on C11 axial; C15 on C14 equatorial; C19 on C20 equatorial; hydrogen bond O1-H···O9 2.00 Å,0.000
2,H22-O1-C2-C3 -169°; N7-C8-O9-C10 -61°; C8-O9-C10-C11 -176°; O9-C10-C11-C12 65°; C10 on C11 axial; C15 on C14 equatorial; C19 on C20 equatorial; hydrogen bond O1-H···O9 2.04 Å,0.000
3,H22-O1-C2-C3 -168°; N7-C8-O9-C10 -65°; C8-O9-C10-C11 171°; O9-C10-C11-C12 58°; C10 on C11 axial; C15 on C14 equatorial; C19 on C20 equatorial; hydrogen bond O1-H···O9 2.03 Å,0.012
4,H22-O1-C2-C3 -21°; N7-C8-O9-C10 -67°; C8-O9-C10-C11 167°; O9-C10-C11-C12 -65°; C10 on C11 axial; C15 on C14 equatorial; C19 on C20 equatorial; hydrogen bond O1-H···O4 2.02 Å,0.039
5,H22-O1-C2-C3 -86°; N7-C8-O9-C10 -66°; C8-O9-C10-C11 -173°; O9-C10-C11-C12 67°; hydrogen bond O1-H···O9 2.07 Å,0.041

**O[C@H]1COCCN[C@H]1OC[C@H]1CC[C@@H]2CCNCC[C@@H]2C1**

conformer,shape,ΔE (eV)
1,H22-O1-C2-C3 -91°; N7-C8-O9-C10 -78°; C8-O9-C10-C11 168°; O9-C10-C11-C12 174°; C10 on C11 equatorial; C15 on C14 equatorial; C19 on C20 axial; hydrogen bond O1-H···O9 2.02 Å,0.000
2,H22-O1-C2-C3 -85°; N7-C8-O9-C10 -101°; C8-O9-C10-C11 70°; O9-C10-C11-C12 63°; C10 on C11 equatorial; C15 on C14 equatorial; C19 on C20 axial; hydrogen bond O1-H···O9 2.06 Å,0.040
3,H22-O1-C2-C3 -91°; N7-C8-O9-C10 -74°; C8-O9-C10-C11 -116°; O9-C10-C11-C12 67°; C10 on C11 equatorial; C15 on C14 equatorial; C19 on C20 axial; hydrogen bond O1-H···O9 2.00 Å,0.041
4,H22-O1-C2-C3 172°; N7-C8-O9-C10 -153°; C8-O9-C10-C11 177°; O9-C10-C11-C12 -58°; C10 on C11 equatorial; C15 on C14 equatorial; C19 on C20 axial,0.094

**O[C@H]1COCCN[C@H]1OC[C@@H]1CC[C@H]2CCNCC[C@H]2C1**

conformer,shape,ΔE (eV)
1,H22-O1-C2-C3 -84°; N7-C8-O9-C10 -95°; C8-O9-C10-C11 72°; O9-C10-C11-C12 -177°; C10 on C11 equatorial; C15 on C14 equatorial; C19 on C20 axial; hydrogen bond O1-H···O9 2.10 Å,0.000
2,H22-O1-C2-C3 -169°; N7-C8-O9-C10 -64°; C8-O9-C10-C11 175°; O9-C10-C11-C12 62°; C10 on C11 equatorial; C15 on C14 equatorial; C19 on C20 axial; hydrogen bond O1-H···O9 2.06 Å,0.073
3,H22-O1-C2-C3 -168°; N7-C8-O9-C10 -55°; C8-O9-C10-C11 102°; O9-C10-C11-C12 179°; C10 on C11 equatorial; C15 on C14 equatorial; C19 on C20 axial; hydrogen bond O1-H···O9 2.01 Å,0.086
4,H22-O1-C2-C3 -168°; N7-C8-O9-C10 -62°; C8-O9-C10-C11 -125°; O9-C10-C11-C12 -174°; C10 on C11 equatorial; C15 on C14 equatorial; C19 on C20 axial; hydrogen bond O1-H···O9 2.06 Å,0.113
5,H22-O1-C2-C3 -22°; N7-C8-O9-C10 -68°; C8-O9-C10-C11 170°; O9-C10-C11-C12 -178°; C10 on C11 equatorial; C15 on C14 equatorial; C19 on C20 axial; hydrogen bond O1-H···O4 2.03 Å,0.131